Electron affinities of radicals, calculated (gas phase, 298.15 K, ±0.02 eV)

radical,anion,electron affinity (eV)
C[C](O)C(C)=O,CC(=O)[C-](C)O,1.223
C=CCCC([NH])O,C=CCCC([NH-])O,1.561
CC(=O)[C](O)CC=O,CC(=O)[C-](O)CC=O,1.714
C=CCCC(N)[O],C=CCCC(N)[O-],2.225
CC#CC(O)[CH]C(=O)O,CC#CC(O)[CH-]C(=O)O,2.239
[CH2]C(=O)C(C)O,[CH2-]C(=O)C(C)O,2.252
CC(=O)C(C)[O],CC(=O)C(C)[O-],2.298
C=CCC([O])CSC,C=CCC([O-])CSC,2.394
C=CCCC([O])OC,C=CCCC([O-])OC,2.449
C=CCC([O])CF,C=CCC([O-])CF,2.460
C=CCCC([O])O,C=CCCC([O-])O,2.468
[CH2]C(=O)C(O)CC=O,[CH2-]C(=O)C(O)CC=O,2.588
CC(=O)C(O)[CH]C=O,CC(=O)C(O)[CH-]C=O,2.620
CC(=O)C([O])CC=O,CC(=O)C([O-])CC=O,2.735
CC#CC(O)CC([O])=O,CC#CC(O)CC(=O)[O-],3.972